# Bonds broken and formed, calculated (gas phase, 298.15 K, bond dissociation enthalpies in kcal/mol, ±0.5 kcal/mol)

C#CCC1CN1 + S → C#CCC1NC1S + [H][H]: ΔH 10.7 kcal/mol
  broken: C-H in C#CCC1CN1 104.9, S-H in S 90.9
  formed: C-S in C#CCC1NC1S 81.0, H-H in [H][H] 104.1

NC1CCCC1 + BrBr → NBr + BrC1CCCC1: ΔH 8.2 kcal/mol
  broken: N-C in NC1CCCC1 83.7, Br-Br in BrBr 46.0
  formed: N-Br in NBr 52.1, C-Br in BrC1CCCC1 69.4

CCCC(N)CC#N + C → CC#N + CCCC(C)N: ΔH 2.9 kcal/mol
  broken: C-C in CCCC(N)CC#N 122.7, C-H in C 104.7
  formed: C-C in CC#N 122.3, C-H in CCCC(C)N 102.2

CC(C)CC(N)CS + Br → CC(C)Br + CC(N)CS: ΔH 1.3 kcal/mol
  broken: C-C in CC(C)CC(N)CS 87.5, Br-H in Br 87.2
  formed: C-Br in CC(C)Br 71.2, C-H in CC(N)CS 102.2